# Proton affinities, calculated (gas phase, 298.15 K, ±2 kJ/mol)

## N#CC(O)(Cc1ccc([N+](=O)[O-])cc1)C1CC1

{"ion_formed": "[NH+]#CC(O)(Cc1ccc([N+](=O)[O-])cc1)C1CC1", "atom": "N", "proton_affinity_kj_per_mol": 790}
{"ion_formed": "N#CC([OH2+])(Cc1ccc([N+](=O)[O-])cc1)C1CC1", "atom": "O", "proton_affinity_kj_per_mol": 755}

## [N-]=[N+]=NCC(=O)CF

{"ion_formed": "[N-]=[N+]=NCC(=[OH+])CF", "atom": "O", "proton_affinity_kj_per_mol": 790}

## CC(=O)OC1CCCC(C=O)O1

{"ion_formed": "CC(=[OH+])OC1CCCC(C=O)O1", "atom": "O", "proton_affinity_kj_per_mol": 879}
{"ion_formed": "CC(=O)OC1CCCC(C=O)[OH+]1", "atom": "O", "proton_affinity_kj_per_mol": 837}

## O=Cc1cc(O)ccn1

{"ion_formed": "O=Cc1cc(O)cc[nH+]1", "atom": "N", "proton_affinity_kj_per_mol": 926}
{"ion_formed": "Oc1ccnc(C=[OH+])c1", "atom": "O", "proton_affinity_kj_per_mol": 842}
{"ion_formed": "O=Cc1cc([OH2+])ccn1", "atom": "O", "proton_affinity_kj_per_mol": 685}

## OCc1ncncn1

{"ion_formed": "OCc1ncnc[nH+]1", "atom": "N", "proton_affinity_kj_per_mol": 879}

## CCc1cccc2cc(N)[nH]c12

{"ion_formed": "CCc1cccc2cc([NH3+])[nH]c12", "atom": "N", "proton_affinity_kj_per_mol": 862}

## O=CCn1cnnn1

{"ion_formed": "O=CCn1c[nH+]nn1", "atom": "N", "proton_affinity_kj_per_mol": 876}
{"ion_formed": "O=CCn1cn[nH+]n1", "atom": "N", "proton_affinity_kj_per_mol": 866}
{"ion_formed": "O=CCn1cnn[nH+]1", "atom": "N", "proton_affinity_kj_per_mol": 813}

## CS(=O)(=O)C1(Cl)CCC1

{"ion_formed": "CS(=O)(=[OH+])C1(Cl)CCC1", "atom": "O", "proton_affinity_kj_per_mol": 805}

## Cc1cccc(OC(F)(F)F)c1

{"ion_formed": "Cc1cccc([OH+]C(F)(F)F)c1", "atom": "O", "proton_affinity_kj_per_mol": 700}